Computed reaction enthalpies from bond strengths (gas phase, 298.15 K, bond dissociation enthalpies in kJ/mol, ±1.9 kJ/mol)

CC(C)CN=CCC#N + hydrogen chloride, Cl -> chloromethane, CCl + CCCN=CCC#N
Broken: C-C in CC(C)CN=CCC#N 375, Cl-H in hydrogen chloride, Cl 431
Formed: C-Cl in chloromethane, CCl 350, C-H in CCCN=CCC#N 418
ΔH = 806 - 768 = 38 kJ/mol

CC(C)CN=CCS + hydrogen sulfide, S -> CC(C)S + CN=CCS
Broken: C-C in CC(C)CN=CCS 320, S-H in hydrogen sulfide, S 380
Formed: C-S in CC(C)S 308, C-H in CN=CCS 371
ΔH = 700 - 679 = 21 kJ/mol

CC=NCC + hydrogen chloride, Cl -> CC=NCCCl + hydrogen, [H][H]
Broken: C-H in CC=NCC 427, Cl-H in hydrogen chloride, Cl 431
Formed: C-Cl in CC=NCCCl 359, H-H in hydrogen, [H][H] 435
ΔH = 858 - 794 = 64 kJ/mol

CC=NCC(C)=O + water, O -> CC=NO + acetone, CC(C)=O
Broken: N-C in CC=NCC(C)=O 287, O-H in water, O 496
Formed: N-O in CC=NO 258, C-H in acetone, CC(C)=O 403
ΔH = 783 - 661 = 122 kJ/mol

CC=NCC1CC1 + hydrogen fluoride, F -> fluorocyclopropane, FC1CC1 + CC=NC
Broken: C-C in CC=NCC1CC1 365, F-H in hydrogen fluoride, F 570
Formed: C-F in fluorocyclopropane, FC1CC1 501, C-H in CC=NC 373
ΔH = 935 - 874 = 61 kJ/mol